Calculated positions (Å), relaxed positions (Å), forces (kcal/mol/Å, ±0.2) and work on the way back, half of force times distance (kcal/mol), distorted molecules. Atoms in the order of the SMILES, hydrogens last

## C=C[SiH2]OC

{"atoms": ["C", "C", "Si", "O", "C", "H", "H", "H", "H", "H", "H", "H", "H"],
 "positions": [[-0.767, 2.041, 0.352], [-0.887, 0.792, 0.82], [0.579, -0.328, 0.998], [0.458, -1.649, 0.038], [0.378, -1.531, -1.372], [-1.616, 2.704, 0.247], [0.197, 2.442, 0.063], [-1.799, 0.475, 1.073], [0.699, -0.858, 2.364], [1.767, 0.478, 0.632], [-0.47, -0.912, -1.67], [0.25, -2.528, -1.786], [1.292, -1.095, -1.78]],
 "relaxed_positions": [[-0.767, 2.041, 0.352], [-0.887, 0.792, 0.82], [0.579, -0.328, 0.998], [0.458, -1.649, 0.038], [0.378, -1.531, -1.372], [-1.616, 2.704, 0.247], [0.197, 2.442, 0.063], [-1.879, 0.447, 1.095], [0.699, -0.858, 2.364], [1.767, 0.478, 0.632], [-0.47, -0.912, -1.67], [0.25, -2.528, -1.786], [1.292, -1.095, -1.78]],
 "forces": [[3.1, -0.1, -0.3], [78.2, 27.1, -21.5], [0.3, 0.9, -1.0], [0.1, -0.1, 0.0], [-0.1, -0.1, 0.1], [-0.7, 0.2, 0.1], [-0.3, 0.4, -0.2], [-81.0, -28.3, 22.5], [0.1, -0.1, 0.2], [0.2, -0.1, 0.1], [0.1, 0.0, 0.0], [0.1, 0.1, 0.0], [-0.1, 0.0, 0.1]],
 "work": [[0.0], [0.0], [0.0], [0.0], [0.0], [0.0], [0.0], [3.9], [0.0], [0.0], [0.0], [0.0], [0.0]]}

Sum of the work: 3.9 kcal/mol. Energy above the relaxed shape: 3.6 kcal/mol

## C=C(CO/C=C\B(O)O)OC(C)=O

{"atoms": ["C", "C", "C", "O", "C", "C", "B", "O", "O", "O", "C", "C", "O", "H", "H", "H", "H", "H", "H", "H", "H", "H", "H", "H"],
 "positions": [[2.906, 0.699, -1.709], [1.687, 0.469, -1.242], [0.947, -0.824, -1.39], [0.399, -1.145, -0.116], [-0.537, -2.139, -0.111], [-1.367, -2.3, 0.923], [-1.423, -1.342, 2.148], [-0.607, -0.254, 2.281], [-2.347, -1.588, 3.12], [1.065, 1.447, -0.475], [-0.194, 1.831, -0.834], [-0.788, 2.715, 0.216], [-0.717, 1.483, -1.856], [3.371, 1.664, -1.591], [3.446, -0.086, -2.214], [0.142, -0.722, -2.117], [1.644, -1.599, -1.712], [-0.526, -2.776, -0.989], [-2.047, -3.138, 0.853], [0.023, -0.211, 1.554], [-2.296, -0.938, 3.823], [-0.136, 3.426, 0.476], [-1.705, 3.152, -0.163], [-0.999, 2.113, 1.1]],
 "relaxed_positions": [[2.906, 0.699, -1.709], [1.687, 0.469, -1.242], [0.947, -0.824, -1.39], [0.399, -1.145, -0.116], [-0.537, -2.139, -0.111], [-1.367, -2.3, 0.923], [-1.423, -1.342, 2.148], [-0.607, -0.254, 2.281], [-2.347, -1.588, 3.12], [1.065, 1.447, -0.475], [-0.194, 1.831, -0.834], [-0.788, 2.715, 0.216], [-0.717, 1.483, -1.856], [3.371, 1.664, -1.591], [3.446, -0.086, -2.214], [0.142, -0.722, -2.117], [1.644, -1.599, -1.712], [-0.526, -2.776, -0.989], [-2.047, -3.138, 0.853], [0.023, -0.211, 1.554], [-2.296, -0.938, 3.823], [-0.079, 3.488, 0.497], [-1.705, 3.152, -0.163], [-0.999, 2.113, 1.1]],
 "forces": [[-0.6, -0.6, 0.0], [0.4, -0.2, -0.2], [-0.1, 0.2, -0.4], [-0.1, 0.1, 0.2], [0.3, -0.2, -0.3], [-0.3, 0.3, 0.4], [-0.4, -0.3, 0.0], [-0.1, 0.2, 0.4], [-0.1, 0.1, 0.1], [0.0, 0.5, 0.5], [-2.1, -1.4, -1.3], [-53.7, -59.0, -21.3], [0.5, -0.1, 0.3], [0.2, 0.6, 0.0], [0.0, -0.1, 0.0], [0.3, 0.0, 0.1], [0.1, -0.1, 0.0], [0.0, 0.0, -0.1], [0.1, 0.1, 0.1], [0.4, 0.0, -0.3], [0.1, -0.2, -0.3], [57.0, 62.4, 22.9], [-0.7, -1.2, 0.0], [-1.2, -1.0, -0.7]],
 "work": [[0.0], [0.0], [0.0], [0.0], [0.0], [0.0], [0.0], [0.0], [0.0], [0.0], [0.0], [0.0], [0.0], [0.0], [0.0], [0.0], [0.0], [0.0], [0.0], [0.0], [0.0], [3.8], [0.0], [0.0]]}

Sum of the work: 3.8 kcal/mol. Energy above the relaxed shape: 3.5 kcal/mol